**Bond dissociation enthalpies (computed, gas phase, 298.15 K, some bonds left out, ±0.4 kcal/mol)**

**O=C(O)CB[SiH3]**

bond	radicals formed	bond dissociation enthalpy (kcal/mol)
O-H	[O]C(=O)CB[SiH3] + [H]	109.6
C-O	O=[C]CB[SiH3] + [OH]	109.4
B-H	O=C(O)C[B][SiH3] + [H]	100.7
C-H	O=C(O)[CH]B[SiH3] + [H]	92.3
B-Si	[BH]CC(=O)O + [SiH3]	86.5
C-C	O=[C]O + [CH2]B[SiH3]	84.7
Si-H	O=C(O)CB[SiH2] + [H]	80.4

**O=CBCO**

bond	radicals formed	bond dissociation enthalpy (kcal/mol)
C-B	[CH]=O + [BH]CO	86.6
C-O	[CH2]BC=O + [OH]	82.5
C-H	O=CB[CH]O + [H]	74.2
C-H	O=[C]BCO + [H]	56.7

**O=CCBC(=O)O**

bond	radicals formed	bond dissociation enthalpy (kcal/mol)
B-H	O=CC[B]C(=O)O + [H]	102.4
C-B	[BH]CC=O + O=[C]O	99.2
C-B	[CH2]C=O + [BH]C(=O)O	95.5
C-H	O=C[CH]BC(=O)O + [H]	90.1
C-H	O=[C]CBC(=O)O + [H]	89.3
C-O	O=[C]BCC=O + [OH]	78.5
C-C	[CH]=O + [CH2]BC(=O)O	75.5

**O=[N+]([O-])BCCO**

bond	radicals formed	bond dissociation enthalpy (kcal/mol)
O-H	[O]CCB[N+](=O)[O-] + [H]	105.9
C-O	[CH2]CB[N+](=O)[O-] + [OH]	94.3
C-H	O=[N+]([O-])B[CH]CO + [H]	91.2
C-H	O=[N+]([O-])BC[CH]O + [H]	85.8
B-N	O=[N+][O-] + [BH]CCO	85.5
C-C	[CH2]B[N+](=O)[O-] + [CH2]O	78.6